Calculated enthalpies of homolysis (gas phase, 298.15 K, ±0.5 kcal/mol):

[C-]#[N+]Cc1ccncc1

bond: radicals formed; enthalpy of homolysis (kcal/mol)
C-C: [C-]#[N+][CH2] + [c]1ccncc1; 94.2
C-H: [C-]#[N+][CH]c1ccncc1 + hydrogen atom, [H]; 82.3
C-H: [C-]#[N+]Cc1[c]cncc1 + hydrogen atom, [H]; 113.7
C-H: [C-]#[N+]Cc1c[c]ncc1 + hydrogen atom, [H]; 107.7

CC(O)C(C)(C)C

C-C: methyl radical, [CH3] + CC(C)(C)[CH]O; 86.1
C-O: C[CH]C(C)(C)C + hydroxyl radical, [OH]; 95.2
C-C: C[CH]O + tert-butyl radical, C[C](C)C; 82.3
C-C: C[C](C)C(C)O + methyl radical, [CH3]; 86.1
C-H: [CH2]C(O)C(C)(C)C + hydrogen atom, [H]; 101.1
C-H: C[C](O)C(C)(C)C + hydrogen atom, [H]; 94.1
O-H: CC([O])C(C)(C)C + hydrogen atom, [H]; 105.3
C-H: [CH2]C(C)(C)C(C)O + hydrogen atom, [H]; 101.8

C#Cc1cc(Br)ccc1C1CC1

C-C: [C]#C + Brc1c[c]c(C2CC2)cc1; 138.5
C-Br: C#Cc1c[c]ccc1C1CC1 + bromine atom, [Br]; 82.2
C-C: C#Cc1[c]ccc(Br)c1 + [CH]1CC1; 114.3
C-H: [C]#Cc1cc(Br)ccc1C1CC1 + hydrogen atom, [H]; 129.7
C-H: C#Cc1[c]c(Br)ccc1C1CC1 + hydrogen atom, [H]; 115.0
C-H: C#Cc1cc(Br)[c]cc1C1CC1 + hydrogen atom, [H]; 114.0
C-H: C#Cc1cc(Br)c[c]c1C1CC1 + hydrogen atom, [H]; 111.8
C-H: C#Cc1cc(Br)ccc1[C]1CC1 + hydrogen atom, [H]; 96.2
C-H: C#Cc1cc(Br)ccc1C1[CH]C1 + hydrogen atom, [H]; 108.2

NC(=O)OCCc1cc(N)cnn1

C-N: amino radical, [NH2] + Nc1cnnc(CCO[C]=O)c1; 103.6
C-O: N[C]=O + Nc1cnnc(CC[O])c1; 99.8
C-O: NC([O])=O + [CH2]Cc1cc(N)cnn1; 90.5
C-C: [CH2]OC(N)=O + [CH2]c1cc(N)cnn1; 81.1
C-C: [CH2]COC(N)=O + Nc1c[c]nnc1; 103.0
C-N: NC(=O)OCCc1c[c]cnn1 + amino radical, [NH2]; 105.4
N-H: [NH]C(=O)OCCc1cc(N)cnn1 + hydrogen atom, [H]; 112.7
C-H: NC(=O)O[CH]Cc1cc(N)cnn1 + hydrogen atom, [H]; 99.2
C-H: NC(=O)OC[CH]c1cc(N)cnn1 + hydrogen atom, [H]; 91.3
C-H: NC(=O)OCCc1[c]c(N)cnn1 + hydrogen atom, [H]; 111.8
N-H: [NH]c1cnnc(CCOC(N)=O)c1 + hydrogen atom, [H]; 96.0
C-H: NC(=O)OCCc1cc(N)[c]nn1 + hydrogen atom, [H]; 107.6

CSCC(C)CN

C-S: methyl radical, [CH3] + CC(CN)C[S]; 72.6
C-S: C[S] + [CH2]C(C)CN; 73.2
C-C: [CH2]SC + C[CH]CN; 81.1
C-C: CSC[CH]CN + methyl radical, [CH3]; 87.7
C-C: C[CH]CSC + [CH2]N; 79.7
C-N: [CH2]C(C)CSC + amino radical, [NH2]; 86.0
C-H: [CH2]SCC(C)CN + hydrogen atom, [H]; 93.4
C-H: CS[CH]C(C)CN + hydrogen atom, [H]; 92.0
C-H: CSC[C](C)CN + hydrogen atom, [H]; 96.4
C-H: [CH2]C(CN)CSC + hydrogen atom, [H]; 101.7
C-H: CSCC(C)[CH]N + hydrogen atom, [H]; 92.0
N-H: CSCC(C)C[NH] + hydrogen atom, [H]; 99.2

O=C(O)CC1C(=O)NC1c1ccncc1

C-O: O=[C]CC1C(=O)NC1c1ccncc1 + hydroxyl radical, [OH]; 110.5
C-C: O=[C]O + [CH2]C1C(=O)NC1c1ccncc1; 93.5
C-C: [CH2]C(=O)O + O=C1[CH]C(c2ccncc2)N1; 89.0
C-C: O=C(O)CC1[CH]NC1=O + [c]1ccncc1; 103.0
O-H: [O]C(=O)CC1C(=O)NC1c1ccncc1 + hydrogen atom, [H]; 110.7
C-H: O=C(O)[CH]C1C(=O)NC1c1ccncc1 + hydrogen atom, [H]; 95.1
C-H: O=C(O)C[C]1C(=O)NC1c1ccncc1 + hydrogen atom, [H]; 98.4
N-H: O=C(O)CC1C(=O)[N]C1c1ccncc1 + hydrogen atom, [H]; 110.3
C-H: O=C(O)CC1[C](c2ccncc2)NC1=O + hydrogen atom, [H]; 87.0
C-H: O=C(O)CC1C(=O)NC1c1[c]cncc1 + hydrogen atom, [H]; 114.0
C-H: O=C(O)CC1C(=O)NC1c1c[c]ncc1 + hydrogen atom, [H]; 107.7